Conformers, calculated (gas phase, atoms numbered as in the SMILES, hydrogens last, machine-learned potential, ±0.004 eV)

**CSCCOc1n[nH]c([Si](C)(C)C)n1**

conformer: shape, ΔE (eV)
1: C1-S2-C3-C4 -80°; S2-C3-C4-O5 172°; C3-C4-O5-C6 -79°; C4-O5-C6-N7 176°; N8-C9-Si10-C11 -127°, 0.000
2: C1-S2-C3-C4 -77°; S2-C3-C4-O5 179°; C3-C4-O5-C6 -80°; C4-O5-C6-N7 -1°; N8-C9-Si10-C11 -2°, 0.010
3: C1-S2-C3-C4 82°; S2-C3-C4-O5 -68°; C3-C4-O5-C6 -179°; C4-O5-C6-N7 2°; N8-C9-Si10-C11 -117°, 0.013
4: C1-S2-C3-C4 -73°; S2-C3-C4-O5 -180°; C3-C4-O5-C6 -177°; C4-O5-C6-N7 1°; N8-C9-Si10-C11 -120°, 0.026
5: C1-S2-C3-C4 -76°; S2-C3-C4-O5 175°; C3-C4-O5-C6 79°; C4-O5-C6-N7 1°; N8-C9-Si10-C11 125°, 0.028

**CSCN(C)[C@](C)(CC#N)[C@H]1CCOC1**

1: C1-S2-C3-N4 95°; S2-C3-N4-C5 -68°; C3-N4-C6-C7 32°; N4-C6-C8-C9 173°; N4-C6-C11-C12 -167°, 0.000
2: C1-S2-C3-N4 176°; S2-C3-N4-C5 -69°; C3-N4-C6-C7 33°; N4-C6-C8-C9 176°; N4-C6-C11-C12 -165°, 0.009
3: C1-S2-C3-N4 62°; S2-C3-N4-C5 69°; C3-N4-C6-C7 -173°; N4-C6-C8-C9 58°; N4-C6-C11-C12 -180°, 0.014
4: C1-S2-C3-N4 63°; S2-C3-N4-C5 74°; C3-N4-C6-C7 -178°; N4-C6-C8-C9 64°; N4-C6-C11-C12 72°, 0.032
5: C1-S2-C3-N4 67°; S2-C3-N4-C5 75°; C3-N4-C6-C7 -173°; N4-C6-C8-C9 -79°; N4-C6-C11-C12 176°, 0.043